Vibrations, computed (isolated molecules, harmonic):

CN(/C=C/Br)CCF, C5H9BrFN:

Harmonic vibrations (cm^-1): 40, 102, 124, 160, 163, 242, 279, 293, 348, 460, 469, 534, 732, 769, 853, 884, 951, 970, 1082, 1110, 1121, 1156, 1208, 1238, 1289, 1301, 1354, 1396, 1411, 1429, 1460, 1476, 1494, 1511, 1522, 1671, 3007, 3042, 3053, 3084, 3098, 3114, 3140, 3171, 3248
Zero-point energy: 86.6 kcal/mol
Entropy at 298.15 K (vibrations below 60 cm^-1 counted as 60): 408.5 J/(mol K)
Rotational constants (GHz): 3.302, 0.460, 0.444

CN(/C=C\Br)CCl, C4H7BrClN:

Harmonic vibrations (cm^-1): 29, 77, 158, 181, 187, 283, 383, 452, 481, 618, 653, 695, 704, 889, 918, 975, 1087, 1147, 1168, 1240, 1303, 1328, 1389, 1403, 1464, 1496, 1507, 1524, 1692, 3027, 3109, 3128, 3144, 3175, 3219, 3243
Zero-point energy: 67.9 kcal/mol
Entropy at 298.15 K (vibrations below 60 cm^-1 counted as 60): 390.0 J/(mol K)
Rotational constants (GHz): 2.211, 0.858, 0.672

CN(/C=C/Br)CN, C4H9BrN2:

Harmonic vibrations (cm^-1): 69, 139, 157, 166, 247, 279, 302, 318, 457, 475, 545, 737, 770, 832, 897, 908, 959, 1078, 1103, 1150, 1188, 1204, 1286, 1343, 1371, 1402, 1422, 1457, 1493, 1495, 1524, 1666, 1671, 2980, 3069, 3081, 3122, 3128, 3174, 3246, 3511, 3600
Zero-point energy: 84.4 kcal/mol
Entropy at 298.15 K (vibrations below 60 cm^-1 counted as 60): 387.3 J/(mol K)
Rotational constants (GHz): 4.464, 0.619, 0.577